Tautomeric equilibria (computed, gas phase, 298.15 K, from a machine-learned potential, ±0.9 kcal/mol):

tautomer A: tautomer B; ΔH (A to B) (kcal/mol); ΔG (A to B) (kcal/mol)
CP(c1ccc2[nH]nnc2c1)C(O)[Si](C)(C)C(Br)=[N+]([O-])O: CP(c1ccc2nn[nH]c2c1)C(O)[Si](C)(C)C(Br)[N+](=O)[O-]; -11.5; -11.5
CP(c1ccc2[nH]nnc2c1)C(O)[Si](C)(C)C(Br)[N+](=O)[O-]: CP(c1ccc2nn[nH]c2c1)C(O)[Si](C)(C)C(Br)[N+](=O)[O-]; -0.2; 0.1
CP(c1ccc2n[nH]nc2c1)C(O)[Si](C)(C)C(Br)=[N+]([O-])O: CP(c1ccc2nn[nH]c2c1)C(O)[Si](C)(C)C(Br)[N+](=O)[O-]; -10.2; -10.5
CP(c1ccc2n[nH]nc2c1)C(O)[Si](C)(C)C(Br)[N+](=O)[O-]: CP(c1ccc2nn[nH]c2c1)C(O)[Si](C)(C)C(Br)[N+](=O)[O-]; -1.0; -0.9
CS(=O)(=O)C(=CCN=O)ONc1nnns1: CS(=O)(=O)C(=CC=NO)ONc1nnns1; -18.8; -18.4
CS(=O)(=O)C(=CC=NO)ON=c1[nH]nns1: CS(=O)(=O)C(=CC=NO)ONc1nnns1; 2.0; 1.5
CS(=O)(=O)C(=CCN=O)ON=c1nn[nH]s1: CS(=O)(=O)C(=CC=NO)ONc1nnns1; -29.8; -28.9
CS(=O)(=O)C(=CCN=O)ON=c1[nH]nns1: CS(=O)(=O)C(=CC=NO)ONc1nnns1; -18.6; -17.9
CS(=O)(=O)C(COC(=N)O)C1CC1C#Cc1nnon1: CS(=O)(=O)C(COC(N)=O)C1CC1C#Cc1nnon1; -20.3; -19.2